Bonds broken and formed (calculated, gas phase, 298.15 K, bond dissociation enthalpies in kJ/mol, machine-learned potential, ±2 kJ/mol)

CC(=O)c1cc(O)no1 + Cl -> CCl + O=Cc1cc(O)no1: ΔH 66 kJ/mol
  broken: C-C in CC(=O)c1cc(O)no1 372, Cl-H in Cl 431
  formed: C-Cl in CCl 350, C-H in O=Cc1cc(O)no1 387